Calculated reaction enthalpies from bond strengths (isolated molecules, 298.15 K, bond dissociation enthalpies in kcal/mol, ±0.5 kcal/mol)

CC#CN1CC1 + N (ammonia) → NC#CN1CC1 + C (methane): ΔH 9.2 kcal/mol
  broken: C-C in CC#CN1CC1 115.7, N-H in N (ammonia) 107.2
  formed: C-N in NC#CN1CC1 109.0, C-H in C (methane) 104.7

CP(C)C(Cl)CO + Cl (hydrogen chloride) → OCCl + CP(C)CCl: ΔH 7.5 kcal/mol
  broken: C-C in CP(C)C(Cl)CO 82.8, Cl-H in Cl (hydrogen chloride) 103.0
  formed: C-Cl in OCCl 83.2, C-H in CP(C)CCl 95.1

NCOC(=O)C(N)N + [H][H] (hydrogen) → NCOC(=O)CN + N (ammonia): ΔH -13.1 kcal/mol
  broken: C-N in NCOC(=O)C(N)N 69.2, H-H in [H][H] (hydrogen) 104.1
  formed: C-H in NCOC(=O)CN 79.2, N-H in N (ammonia) 107.2

CC(=O)CC=CP + N (ammonia) → NC(=O)CC=CP + C (methane): ΔH -11.7 kcal/mol
  broken: C-C in CC(=O)CC=CP 84.0, N-H in N (ammonia) 107.2
  formed: C-N in NC(=O)CC=CP 98.2, C-H in C (methane) 104.7

CC1(CN)OCCO1 + OO (hydrogen peroxide) → CC1(O)OCCO1 + NCO: ΔH -63.5 kcal/mol
  broken: C-C in CC1(CN)OCCO1 80.4, O-O in OO (hydrogen peroxide) 50.1
  formed: C-O in CC1(O)OCCO1 101.6, C-O in NCO 92.4